Computed conformers (isolated molecules, atoms numbered as in the SMILES, hydrogens last, ±0.4 kJ/mol)

**C[C@@H](Oc1snc2c1[C@@H](N)[C@H](C(N)=O)[C@H](CCO)C2)[N+](=O)[O-]**

conformer: shape | energy above the lowest (kJ/mol)
1: C1-C2-O3-C4 -169°; C2-O3-C4-S5 28°; C8-C9-N10-H28 58°; C9-C11-C12-N13 25°; C11-C12-N13-H31 10°; hydrogen bond N13-H···N10 1.97 Å; hydrogen bond O18-H···O14 1.90 Å | 0.0
2: C1-C2-O3-C4 -170°; C2-O3-C4-S5 27°; C8-C9-N10-H28 -58°; C9-C11-C12-N13 43°; C11-C12-N13-H31 -4°; hydrogen bond N13-H···N10 2.01 Å; hydrogen bond O18-H···O14 1.96 Å | 4.9
3: C1-C2-O3-C4 -169°; C2-O3-C4-S5 31°; C8-C9-N10-H28 -54°; C9-C11-C12-N13 28°; C11-C12-N13-H31 12°; hydrogen bond N13-H···N10 2.00 Å | 31.1

**C[C@@H]([P@](C)C[Si](C)(C)C)[C@@]1(N)CCC[C@@H]1N(C)C**

1: C1-C2-P3-C4 38°; C2-P3-C5-Si6 -163°; P3-C5-Si6-C7 -51°; C1-C2-C10-N11 169°; C2-C10-N11-H37 61° | 0.0
2: C1-C2-P3-C4 24°; C2-P3-C5-Si6 -73°; P3-C5-Si6-C7 -28°; C1-C2-C10-N11 179°; C2-C10-N11-H37 79° | 4.0
3: C1-C2-P3-C4 35°; C2-P3-C5-Si6 -70°; P3-C5-Si6-C7 -157°; C1-C2-C10-N11 -74°; C2-C10-N11-H37 -173° | 5.1
4: C1-C2-P3-C4 34°; C2-P3-C5-Si6 -166°; P3-C5-Si6-C7 -176°; C1-C2-C10-N11 -66°; C2-C10-N11-H37 152°; hydrogen bond N11-H···N16 2.23 Å | 7.1
5: C1-C2-P3-C4 24°; C2-P3-C5-Si6 -166°; P3-C5-Si6-C7 -173°; C1-C2-C10-N11 179°; C2-C10-N11-H37 78° | 7.9

**C[C@@H]([P@@](C)C[Si](C)(C)C)S(=O)(=O)c1ncsc1F**

1: C1-C2-P3-C4 -66°; C2-P3-C5-Si6 164°; P3-C5-Si6-C7 -64°; C1-C2-S10-O11 58°; C2-S10-C13-N14 -61° | 0.0
2: C1-C2-P3-C4 81°; C2-P3-C5-Si6 75°; P3-C5-Si6-C7 68°; C1-C2-S10-O11 -47°; C2-S10-C13-N14 57° | 1.0
3: C1-C2-P3-C4 80°; C2-P3-C5-Si6 73°; P3-C5-Si6-C7 59°; C1-C2-S10-O11 -48°; C2-S10-C13-N14 56° | 1.1
4: C1-C2-P3-C4 86°; C2-P3-C5-Si6 165°; P3-C5-Si6-C7 -70°; C1-C2-S10-O11 -46°; C2-S10-C13-N14 55° | 3.9
5: C1-C2-P3-C4 -53°; C2-P3-C5-Si6 168°; P3-C5-Si6-C7 174°; C1-C2-S10-O11 76°; C2-S10-C13-N14 91° | 7.1